# Reaction enthalpies from bond strengths (calculated, gas phase, 298.15 K, bond dissociation enthalpies in kJ/mol, ±2 kJ/mol)

C=Cc1ccnc(C#N)c1 + Cl (hydrogen chloride) -> C=Cc1cc(Cl)nc(C#N)c1 + [H][H] (hydrogen): ΔH 60.8 kJ/mol
  broken: C-H in C=Cc1ccnc(C#N)c1 453.4, Cl-H in Cl (hydrogen chloride) 431.1
  formed: C-Cl in C=Cc1cc(Cl)nc(C#N)c1 388.3, H-H in [H][H] (hydrogen) 435.4